Distorted molecules, calculated positions (Å) and forces (eV/Å, ±0.009). Atoms in the order of the SMILES, hydrogens last

O=C(C[SiH3])O/N=C/[C@@H]1CO1:

Energy above the relaxed shape: 3.316 eV

19
positions, forces
O -0.490 0.449 -2.538 0.539 2.093 2.390
C -0.369 1.139 -1.522 -1.284 -7.931 -1.329
C -0.255 2.485 -1.350 -3.822 6.780 -1.180
Si 1.428 3.151 -1.332 2.450 0.882 1.009
O -0.368 0.513 -0.196 0.531 0.119 -1.685
N -0.328 -0.957 -0.263 -0.882 7.254 -15.757
C -0.304 -1.377 0.767 -0.163 -6.123 16.253
C -0.399 -2.886 1.014 0.631 1.850 -0.633
C -0.813 -3.349 2.338 1.425 -7.262 -4.719
O 0.541 -3.201 1.987 1.250 -0.331 1.619
H -0.981 3.141 -2.196 2.448 -2.111 1.806
H -0.821 2.835 -0.468 0.651 -0.458 0.108
H 2.248 2.598 -0.094 -0.878 0.407 -1.283
H 1.427 4.668 -1.166 -0.168 -0.861 -0.193
H 2.093 2.766 -2.606 -0.066 0.105 0.298
H -0.200 -0.689 1.676 -0.272 -1.197 -0.754
H -0.301 -3.531 0.149 -0.685 0.133 -0.072
H -1.222 -2.860 3.049 -2.308 4.081 4.492
H -1.125 -4.504 2.416 0.603 2.573 -0.370

C=CCS/C=C/C1CCC1:

Energy above the relaxed shape: 7.638 eV

24
positions, forces
C -3.501 1.508 -0.279 -0.849 -0.374 -2.451
C -3.575 0.389 -1.125 11.617 12.806 -0.166
C -2.549 0.375 -2.250 -2.018 -4.370 2.770
S -1.529 -1.261 -1.947 1.035 2.405 -0.051
C -0.497 -0.540 -0.681 -5.118 1.580 1.500
C 0.777 -0.561 -0.409 -1.924 -5.884 -11.077
C 1.356 -0.403 0.697 7.290 5.756 13.350
C 2.735 0.497 0.589 -0.403 -0.583 -3.331
C 3.422 -0.185 1.732 1.007 -5.789 0.456
C 2.246 -1.415 1.676 6.428 7.183 -13.010
H -4.353 1.642 0.354 -0.139 0.041 0.819
H -2.979 2.493 -0.528 -0.131 -1.912 0.429
H -4.242 -0.165 -0.960 -9.076 -8.758 1.776
H -3.185 -0.036 -2.950 -0.714 -0.295 -2.822
H -2.111 1.291 -2.475 1.166 1.069 -0.245
H -1.232 0.029 0.101 1.884 -1.338 -1.633
H 1.454 -1.216 -1.214 -1.564 1.709 1.600
H 0.913 0.242 1.505 -1.063 -0.746 -0.923
H 2.940 0.162 -0.508 1.115 0.475 1.942
H 2.750 1.611 0.526 -0.485 -0.831 0.417
H 3.321 0.264 2.729 0.366 0.156 -0.563
H 4.515 -0.876 1.619 -2.857 2.829 0.237
H 1.796 -1.772 2.331 -7.071 -4.723 11.388
H 2.360 -2.244 1.000 1.502 -0.408 -0.414

C=C(CO/C=C/CN)c1ccc(C(F)(F)F)cc1:

Energy above the relaxed shape: 0.471 eV

32
positions, forces
C -2.585 1.150 1.426 0.021 -0.026 0.015
C -1.563 0.589 0.771 -0.039 0.003 0.029
C -0.777 1.410 -0.210 0.001 0.013 -0.004
O 0.453 1.796 0.396 -0.022 -0.006 0.001
C 1.288 2.521 -0.390 0.007 0.005 -0.001
C 1.086 2.934 -1.643 0.014 0.008 -0.013
C 2.122 3.729 -2.372 -0.010 -0.037 -0.004
N 2.512 3.030 -3.598 -0.005 0.018 -0.002
C -1.175 -0.826 0.968 -0.651 -0.171 0.156
C -2.127 -1.786 1.320 -0.136 0.927 -0.161
C -1.768 -3.113 1.514 -5.099 1.023 0.737
C -0.550 -3.468 1.361 8.637 -2.441 -1.163
C -0.037 -4.931 1.512 -1.131 0.751 0.044
F -0.950 -5.644 2.178 0.004 -0.309 0.116
F 0.141 -5.534 0.327 0.033 0.231 0.085
F 1.120 -5.044 2.176 -0.231 0.316 -0.153
C 0.514 -2.561 0.981 -1.812 0.215 0.302
C 0.151 -1.236 0.790 0.636 -0.441 -0.036
H -3.157 0.607 2.164 0.012 0.010 -0.006
H -2.855 2.181 1.249 -0.010 0.023 -0.015
H -1.339 2.304 -0.489 0.008 -0.014 0.000
H -0.564 0.834 -1.116 0.001 0.004 -0.007
H 2.198 2.758 0.145 0.013 0.003 0.010
H 0.185 2.692 -2.189 -0.004 0.004 -0.002
H 1.708 4.693 -2.668 -0.008 0.010 -0.009
H 2.958 3.933 -1.693 0.007 0.009 0.007
H 3.184 3.577 -4.120 -0.006 -0.007 0.008
H 2.955 2.152 -3.366 0.009 -0.001 0.003
H -3.164 -1.499 1.423 0.029 0.024 -0.019
H -2.515 -3.845 1.785 -0.100 0.049 0.016
H 1.545 -2.862 0.855 -0.167 -0.229 0.076
H 0.903 -0.507 0.528 -0.003 0.035 -0.013